Distorted molecules, calculated positions (bohr) and forces (hartree/bohr, ±0.00018). Atoms in the order of the SMILES, hydrogens last

C=C(C)CN(C)/C=C/c1ccc(F)cc1

Energy above the relaxed shape: 0.0156 hartree

Positions:
C1 6.519 -1.508 -5.201
C2 4.637 -1.812 -3.629
C3 2.052 -2.569 -4.355
C4 5.012 -1.193 -0.842
N5 3.482 0.782 0.183
C6 3.715 3.258 -1.026
C7 1.099 0.220 1.086
C8 -0.961 1.622 1.063
C9 -3.308 0.939 2.370
C10 -5.587 2.142 1.652
C11 -7.961 1.500 2.715
C12 -7.905 -0.328 4.467
F13 -10.176 -1.020 5.433
C14 -5.757 -1.567 5.245
C15 -3.496 -0.903 4.282
H16 8.359 -0.871 -4.695
H17 6.241 -1.933 -7.250
H18 1.505 -4.272 -3.344
H19 1.876 -2.837 -6.375
H20 0.615 -1.089 -3.876
H21 7.013 -0.721 -0.548
H22 4.643 -2.876 0.311
H23 3.154 4.711 0.295
H24 5.776 3.536 -1.483
H25 2.635 3.404 -2.783
H26 0.964 -1.785 1.851
H27 -0.934 3.465 0.256
H28 -5.488 3.667 0.268
H29 -9.644 2.575 2.178
H30 -5.940 -3.008 6.717
H31 -1.783 -1.849 4.930

Forces:
C1 0.0062 -0.0074 -0.0521
C2 -0.0132 0.0129 0.0345
C3 -0.0210 0.0112 -0.0015
C4 0.0147 -0.0173 -0.0001
N5 -0.0172 0.0271 -0.0033
C6 0.0314 -0.0105 -0.0019
C7 0.0235 -0.0578 0.0059
C8 -0.0220 0.0133 0.0153
C9 -0.0199 0.0046 -0.0070
C10 0.0024 0.0015 0.0032
C11 0.0282 0.0372 -0.0314
C12 -0.0315 -0.0188 0.0139
F13 0.0044 -0.0041 0.0067
C14 -0.0226 -0.0191 0.0285
C15 0.0383 0.0044 -0.0185
H16 0.0094 0.0031 0.0076
H17 0.0034 0.0041 0.0190
H18 -0.0029 -0.0025 -0.0011
H19 0.0017 -0.0057 -0.0039
H20 0.0135 -0.0108 0.0010
H21 -0.0039 0.0008 -0.0006
H22 -0.0001 0.0002 -0.0027
H23 -0.0031 0.0030 0.0014
H24 -0.0215 -0.0012 0.0032
H25 -0.0013 0.0004 0.0006
H26 0.0033 0.0277 -0.0083
H27 -0.0002 0.0108 -0.0076
H28 -0.0011 -0.0054 0.0020
H29 0.0056 -0.0106 0.0042
H30 0.0012 0.0058 -0.0069
H31 -0.0054 0.0030 -0.0002

COC(=O)CC(=O)COC(F)(F)F

Energy above the relaxed shape: 0.3787 hartree

Positions:
C1 -2.012 -5.644 -2.156
O2 0.344 -4.625 -0.895
C3 0.582 -2.035 -1.705
O4 -0.575 -0.427 -2.938
C5 3.188 -0.693 -0.461
C6 3.096 2.219 -0.532
O7 4.462 2.724 -1.789
C8 1.217 3.465 0.619
O9 -0.254 2.180 2.121
C10 -2.322 3.008 2.964
F11 -4.415 2.951 1.407
F12 -2.881 1.281 5.183
F13 -1.792 5.100 4.300
H14 -1.522 -7.592 -1.452
H15 -3.745 -4.688 -1.235
H16 -1.919 -5.540 -3.664
H17 3.432 -1.350 1.518
H18 4.639 -1.584 -1.367
H19 1.856 5.296 1.101
H20 -0.577 3.733 -1.043

Forces:
C1 -0.0126 -0.0516 0.5062
O2 -0.0353 0.0843 -0.0606
C3 0.0662 0.0527 0.0486
O4 -0.0122 -0.0760 0.0109
C5 -0.1067 -0.0654 0.0751
C6 -0.2839 -0.3113 0.2573
O7 0.4190 0.2527 -0.3755
C8 -0.1342 0.1220 -0.0716
O9 0.0085 -0.0958 0.0497
C10 -0.0448 -0.0343 0.1103
F11 0.0482 0.0170 0.0333
F12 -0.0038 0.0304 -0.0642
F13 -0.0358 0.0200 -0.0274
H14 -0.0328 0.0121 -0.0139
H15 0.0299 -0.0221 -0.0178
H16 0.0271 0.0382 -0.4568
H17 -0.0098 -0.0037 -0.0058
H18 0.0454 -0.0033 -0.0341
H19 -0.0011 0.0230 0.0204
H20 0.0689 0.0112 0.0157

CC(=O)CC(Br)Br

Energy above the relaxed shape: 0.1414 hartree

Positions:
C1 2.153 -2.057 -2.696
C2 1.049 0.600 -1.024
O3 1.661 2.486 -1.394
C4 -1.140 0.016 0.527
C5 -1.650 1.725 2.494
Br6 -4.833 1.610 4.163
Br7 0.930 1.181 4.613
H8 0.690 -2.864 -3.262
H9 2.833 -3.100 -0.935
H10 3.766 -1.125 -3.794
H11 -2.809 -0.200 -0.719
H12 -1.363 -2.268 1.060
H13 -1.123 3.511 1.760

Forces:
C1 0.1433 0.1288 0.1258
C2 -0.0770 -0.3317 -0.0071
O3 0.1161 0.3105 -0.0569
C4 -0.0782 -0.1410 -0.0310
C5 -0.0167 0.0299 0.0103
Br6 -0.0070 0.0012 -0.0052
Br7 0.0610 -0.0076 0.0730
H8 -0.1221 -0.0713 -0.0714
H9 0.0019 0.0061 -0.0299
H10 -0.0306 -0.0288 0.0056
H11 0.0067 0.0170 -0.0098
H12 0.0209 0.0589 0.0011
H13 -0.0181 0.0281 -0.0044

O/N=C(/Cc1ccc(F)cc1)OC(F)(F)F

Energy above the relaxed shape: 0.0114 hartree

Positions:
O1 -0.005 -4.849 5.256
N2 -1.666 -3.180 3.969
C3 -0.452 -1.258 3.165
C4 -1.908 0.673 1.658
C5 -1.173 0.615 -1.174
C6 -0.339 2.832 -2.359
C7 0.193 2.740 -5.014
C8 0.043 0.463 -6.177
F9 0.533 0.396 -8.679
C10 -0.675 -1.757 -4.976
C11 -1.309 -1.686 -2.470
O12 2.103 -1.007 3.474
C13 3.005 1.196 4.349
F14 3.153 2.963 2.516
F15 5.346 0.822 5.162
F16 1.683 2.170 6.179
H17 -1.131 -6.080 5.748
H18 -3.953 0.154 1.895
H19 -1.566 2.657 2.392
H20 -0.235 4.588 -1.214
H21 0.814 4.409 -6.021
H22 -0.837 -3.494 -6.110
H23 -1.859 -3.386 -1.468

Forces:
O1 0.0162 0.0365 -0.0172
N2 0.0230 -0.0042 0.0047
C3 -0.0213 0.0115 -0.0058
C4 -0.0046 0.0129 -0.0053
C5 0.0020 0.0097 0.0219
C6 -0.0075 -0.0071 -0.0118
C7 0.0031 0.0222 0.0422
C8 -0.0032 -0.0096 -0.0163
F9 0.0007 -0.0041 0.0020
C10 -0.0021 -0.0147 -0.0232
C11 0.0011 0.0067 0.0097
O12 0.0014 -0.0096 0.0028
C13 0.0255 0.0098 -0.0178
F14 -0.0026 -0.0047 0.0025
F15 -0.0041 -0.0040 -0.0014
F16 -0.0154 0.0041 0.0156
H17 -0.0271 -0.0344 0.0144
H18 0.0199 0.0080 -0.0017
H19 -0.0066 -0.0250 -0.0059
H20 0.0012 -0.0137 -0.0151
H21 -0.0018 -0.0026 -0.0005
H22 0.0032 0.0105 0.0079
H23 -0.0011 0.0016 -0.0018

C=C(C)CC(O)(O)C1CC1

Energy above the relaxed shape: 0.0499 hartree

Positions:
C1 -3.782 -2.614 -2.602
C2 -3.646 -0.827 -0.852
C3 -5.592 -0.534 1.303
C4 -1.554 0.973 -0.818
C5 0.787 0.171 0.588
O6 1.622 -2.325 -0.057
O7 0.058 0.020 3.308
C8 3.069 1.895 0.561
C9 5.580 1.165 1.073
C10 4.727 1.821 -1.659
H11 -5.267 -3.999 -2.721
H12 -2.433 -2.714 -4.224
H13 -6.395 1.188 1.243
H14 -6.936 -2.106 1.196
H15 -4.442 -0.859 3.156
H16 -0.868 1.191 -2.809
H17 -2.188 2.863 0.095
H18 0.121 -3.322 -0.251
H19 1.321 -0.399 4.252
H20 2.540 3.779 1.315
H21 6.811 2.331 2.057
H22 5.788 -0.853 1.399
H23 5.467 3.530 -2.401
H24 4.516 0.167 -2.761

Forces:
C1 0.0106 -0.0097 -0.0313
C2 -0.0279 -0.0051 0.0276
C3 0.0669 -0.0888 0.0162
C4 0.0199 0.0498 -0.0119
C5 0.0219 -0.0424 0.0705
O6 -0.0008 0.0242 -0.0065
O7 -0.1203 0.0420 -0.0996
C8 -0.0783 0.0506 -0.0079
C9 0.0167 -0.0573 -0.0192
C10 0.0199 -0.0022 0.0263
H11 -0.0052 -0.0008 0.0054
H12 -0.0090 0.0034 0.0188
H13 -0.0296 0.0584 0.0016
H14 -0.0023 0.0091 -0.0006
H15 -0.0233 0.0131 -0.0302
H16 -0.0073 0.0091 0.0156
H17 0.0122 -0.0283 -0.0217
H18 -0.0041 -0.0030 -0.0008
H19 0.1116 -0.0359 0.0697
H20 0.0007 -0.0127 -0.0101
H21 0.0172 0.0213 0.0145
H22 0.0077 0.0040 -0.0011
H23 0.0021 0.0080 -0.0099
H24 0.0005 -0.0070 -0.0155

CC(=O)O/C(C)=C/C1CC1

Energy above the relaxed shape: 0.0194 hartree

Positions:
C1 6.305 -3.322 1.421
C2 4.296 -1.413 0.840
O3 4.483 0.834 1.099
O4 2.190 -2.568 -0.050
C5 0.206 -0.968 -0.808
C6 0.651 0.310 -3.272
C7 -1.844 -0.919 0.646
C8 -4.159 0.574 0.119
C9 -4.001 3.361 -0.420
C10 -5.025 2.459 2.066
H11 5.525 -4.853 2.545
H12 6.997 -4.126 -0.342
H13 7.844 -2.406 2.415
H14 2.545 1.885 -3.095
H15 -1.024 1.328 -3.875
H16 1.120 -1.103 -4.698
H17 -1.814 -2.068 2.342
H18 -5.660 -0.437 -0.838
H19 -2.145 4.207 -0.413
H20 -5.311 4.149 -1.770
H21 -7.028 2.633 2.411
H22 -3.833 2.699 3.706

Forces:
C1 0.0001 0.0003 -0.0003
C2 -0.0001 0.0003 0.0001
O3 0.0005 -0.0002 0.0009
O4 -0.0003 -0.0001 -0.0001
C5 0.0046 0.0029 -0.0014
C6 0.0496 0.0409 0.0057
C7 -0.0007 0.0004 -0.0001
C8 0.0001 0.0001 0.0002
C9 0.0001 0.0001 -0.0002
C10 -0.0004 -0.0002 0.0001
H11 -0.0001 -0.0002 0.0002
H12 0.0000 -0.0001 0.0000
H13 0.0000 0.0000 0.0000
H14 -0.0592 -0.0491 -0.0057
H15 0.0023 0.0025 0.0004
H16 0.0031 0.0026 0.0005
H17 -0.0001 -0.0001 -0.0004
H18 0.0002 0.0000 0.0001
H19 0.0001 -0.0001 0.0000
H20 -0.0001 0.0001 0.0000
H21 0.0003 0.0000 0.0000
H22 -0.0001 0.0001 0.0000

O=C[C@H]1C=CC=CC1=O

Energy above the relaxed shape: 0.0096 hartree

Positions:
O1 -2.625 -4.816 -1.254
C2 -0.633 -3.722 -1.664
C3 -0.384 -0.778 -1.577
C4 -2.494 0.401 -0.080
C5 -1.924 2.016 1.813
C6 0.771 2.692 2.392
C7 2.662 1.578 1.157
C8 2.285 -0.101 -0.881
O9 4.052 -1.151 -2.030
H10 1.036 -4.720 -2.314
H11 -0.558 -0.214 -3.536
H12 -4.344 -0.160 -0.478
H13 -3.434 2.899 2.867
H14 1.019 4.030 3.897
H15 4.585 2.182 1.705

Forces:
O1 0.0261 0.0154 -0.0017
C2 -0.0346 0.0028 -0.0020
C3 -0.0135 -0.0156 0.0064
C4 0.0417 0.0115 0.0158
C5 0.0125 0.0016 -0.0088
C6 -0.0528 -0.0115 -0.0037
C7 0.0377 0.0351 0.0266
C8 0.0219 -0.0381 -0.0258
O9 -0.0211 0.0166 0.0126
H10 0.0090 -0.0023 0.0011
H11 -0.0022 0.0000 -0.0101
H12 -0.0250 -0.0064 -0.0062
H13 0.0022 0.0001 0.0027
H14 0.0074 0.0026 0.0027
H15 -0.0094 -0.0116 -0.0096

CC(=O)ONCCN

Energy above the relaxed shape: 0.0969 hartree

Positions:
C1 -3.022 2.241 -3.793
C2 -0.946 0.531 -2.593
O3 -0.523 -1.737 -3.090
O4 0.618 2.348 -1.493
N5 2.816 0.721 -0.585
C6 2.730 0.478 2.368
C7 0.236 -1.013 3.060
N8 0.513 -3.411 2.194
H9 -4.159 0.928 -4.886
H10 -4.082 2.862 -2.152
H11 -2.505 3.678 -4.695
H12 2.551 -1.085 -1.318
H13 4.594 -0.497 2.620
H14 2.332 2.571 3.020
H15 -1.440 0.069 2.219
H16 0.595 -0.871 5.097
H17 0.097 -4.032 0.429
H18 -0.352 -4.660 3.225

Forces:
C1 -0.0529 -0.1614 0.0956
C2 0.0026 0.0322 -0.0620
O3 -0.0149 0.0635 0.0283
O4 0.0170 -0.1014 0.0144
N5 0.0255 0.0230 0.0310
C6 -0.0444 0.0433 -0.0650
C7 0.0373 0.0743 -0.0027
N8 0.0121 -0.0747 -0.0234
H9 -0.0058 0.0073 -0.0035
H10 -0.0090 0.0028 -0.0008
H11 0.0569 0.1153 -0.0770
H12 -0.0063 0.0195 0.0047
H13 -0.0220 0.0117 0.0153
H14 0.0262 -0.0412 -0.0060
H15 0.0194 -0.0069 0.0240
H16 -0.0291 -0.0092 0.0024
H17 0.0012 0.0258 -0.0030
H18 -0.0137 -0.0240 0.0277